Dissociation curves of O=c1cccc[nH]1 and NO, H···O, calculated (isolated molecules, molecules kept rigid in the shapes that they have in contact, zero with the same shapes far apart, ±0.004 eV)

distance (Å),energy (eV)
1.47,-0.148
1.67,-0.434
1.87,-0.495
2.07,-0.463
2.27,-0.398
2.57,-0.298
2.87,-0.217
3.37,-0.129
3.87,-0.080
4.87,-0.035
5.87,-0.018
7.87,-0.007